Calculated positions (Å) and forces (eV/Å, ±0.009), distorted molecules. Atoms in the order of the SMILES, hydrogens last

C=CC[C@H]1C[C@H]1/C=C/C(C)C:

Energy above the relaxed shape: 9.137 eV

C1: at (-0.677, -3.502, -2.071); force (-1.418, -0.429, 1.806)
C2: at (-0.310, -2.370, -1.498); force (3.625, 0.121, -7.151)
C3: at (0.515, -1.260, -2.447); force (2.262, -7.008, 5.884)
C4: at (1.739, -0.924, -1.838); force (-0.707, 9.901, 2.074)
C5: at (2.433, 0.520, -1.830); force (-15.632, -2.909, 0.439)
C6: at (1.764, 0.117, -0.398); force (0.212, -1.098, -2.556)
C7: at (0.449, 0.787, 0.004); force (2.795, -2.412, -4.039)
C8: at (0.160, 0.632, 1.230); force (-9.001, 5.436, -3.157)
C9: at (-1.109, 1.457, 1.764); force (0.687, -3.515, -4.215)
C10: at (-0.768, 2.605, 2.499); force (1.254, 2.443, 4.942)
C11: at (-1.948, 0.521, 2.534); force (-1.630, -2.617, -6.297)
H12: at (-0.210, -3.691, -3.029); force (-0.548, -0.882, 0.098)
H13: at (-1.493, -4.063, -1.481); force (1.538, 0.137, -1.632)
H14: at (-0.716, -1.900, -0.757); force (-2.182, 2.114, 4.800)
H15: at (-0.121, -0.615, -2.376); force (-6.849, 7.889, 0.394)
H16: at (0.604, -1.502, -3.376); force (0.483, -2.194, -5.711)
H17: at (2.238, -1.659, -1.567); force (5.275, -6.326, 1.986)
H18: at (1.713, 1.282, -2.255); force (1.786, -0.684, 0.131)
H19: at (3.298, 0.581, -1.666); force (12.590, 1.325, 1.001)
H20: at (2.451, -0.298, 0.505); force (-1.681, 1.125, -2.488)
H21: at (-0.340, 1.082, -0.731); force (1.141, 0.052, 0.519)
H22: at (0.596, 0.494, 2.015); force (6.181, -2.726, 7.986)
H23: at (-1.742, 1.730, 0.883); force (0.643, -0.071, 0.328)
H24: at (-0.192, 3.461, 2.104); force (0.206, -0.969, 0.032)
H25: at (-0.492, 2.293, 3.610); force (0.906, 0.498, -2.124)
H26: at (-1.647, 3.045, 2.884); force (-1.668, 0.966, -0.250)
H27: at (-2.829, 1.031, 2.660); force (-2.585, 0.680, 0.834)
H28: at (-2.224, -0.473, 1.628); force (0.681, 2.740, 3.107)
H29: at (-1.599, 0.132, 3.382); force (1.635, -1.593, 3.258)

O=C(O)c1cc(-c2ccc(C(F)(F)F)cc2)no1:

Energy above the relaxed shape: 1.498 eV

O1: at (-1.726, 4.665, 1.795); force (-0.004, -0.015, -0.005)
C2: at (-2.500, 3.817, 1.440); force (-0.001, 0.017, 0.012)
O3: at (-3.831, 3.945, 1.450); force (0.002, -0.018, -0.015)
C4: at (-2.063, 2.502, 0.936); force (0.023, 0.008, 0.005)
C5: at (-0.812, 2.006, 0.783); force (-0.020, -0.020, -0.015)
C6: at (-1.036, 0.705, 0.252); force (-0.006, 0.050, 0.023)
C7: at (-0.050, -0.316, -0.125); force (-0.007, 0.003, -0.016)
C8: at (1.313, -0.066, 0.025); force (-0.030, -0.059, 0.013)
C9: at (2.248, -1.025, -0.339); force (0.237, 0.009, -0.059)
C10: at (1.819, -2.241, -0.857); force (-0.453, -0.643, -0.692)
C11: at (2.826, -3.294, -1.212); force (0.225, -1.402, -1.164)
F12: at (2.253, -4.342, -2.474); force (1.657, 3.019, 3.686)
F13: at (3.979, -2.760, -1.626); force (-1.146, -0.954, -0.272)
F14: at (3.114, -4.073, -0.159); force (-0.499, 0.059, -1.496)
C15: at (0.460, -2.502, -1.007); force (-0.133, -0.055, 0.007)
C16: at (-0.472, -1.543, -0.644); force (0.042, -0.022, 0.013)
N17: at (-2.324, 0.470, 0.111); force (-0.001, 0.013, 0.013)
O18: at (-2.981, 1.604, 0.544); force (0.013, -0.041, -0.024)
H19: at (-4.020, 4.830, 1.786); force (0.003, 0.013, 0.012)
H20: at (0.109, 2.507, 1.016); force (0.003, 0.009, 0.002)
H21: at (1.652, 0.879, 0.423); force (0.022, -0.011, -0.001)
H22: at (3.304, -0.827, -0.228); force (-0.016, 0.027, 0.001)
H23: at (0.134, -3.448, -1.414); force (0.079, 0.017, -0.031)
H24: at (-1.528, -1.733, -0.764); force (0.008, -0.003, 0.001)

COc1ccc([C@H]2O[C@@H]2c2ccc(N)cc2)cc1:

Energy above the relaxed shape: 8.143 eV

C1: at (0.910, -0.171, 6.242); force (-2.585, -1.578, 1.266)
O2: at (1.157, -1.207, 5.346); force (-0.515, 0.130, -3.167)
C3: at (0.668, -0.982, 4.032); force (-1.020, 1.450, 2.838)
C4: at (0.726, -2.035, 3.170); force (-3.880, 7.082, -3.241)
C5: at (0.211, -1.778, 1.897); force (0.301, -1.537, -4.812)
C6: at (-0.342, -0.576, 1.403); force (1.273, -0.326, 1.326)
C7: at (-0.716, -0.238, -0.085); force (-1.937, -11.733, 8.154)
O8: at (-1.766, 0.553, -0.108); force (-0.821, 4.424, -1.484)
C9: at (-0.301, 0.785, -0.747); force (-3.509, -0.170, -9.088)
C10: at (-0.265, 0.631, -2.291); force (-4.583, -0.280, 2.788)
C11: at (-1.336, 0.117, -3.043); force (3.120, 0.003, -2.522)
C12: at (-1.132, -0.060, -4.568); force (-11.927, -4.006, 11.168)
C13: at (-0.182, 0.532, -5.073); force (8.255, 3.528, -2.285)
N14: at (-0.089, 0.296, -6.393); force (12.624, 2.957, 3.337)
C15: at (0.965, 1.156, -4.297); force (-7.576, -2.683, 3.323)
C16: at (0.743, 1.246, -2.875); force (4.712, 0.338, -4.807)
C17: at (-0.462, 0.367, 2.417); force (-1.633, 4.503, -3.063)
C18: at (-0.033, 0.232, 3.692); force (1.120, -0.404, 1.682)
H19: at (1.368, 0.744, 5.996); force (0.471, 1.173, -0.460)
H20: at (1.398, -0.637, 7.082); force (-0.283, 0.732, 1.022)
H21: at (-0.270, -0.048, 6.399); force (2.546, -0.060, -0.111)
H22: at (1.173, -2.823, 3.384); force (3.730, -6.979, 1.884)
H23: at (0.354, -2.507, 0.946); force (-0.159, 0.919, 2.736)
H24: at (-1.067, -1.212, -0.477); force (1.386, 0.076, -0.820)
H25: at (0.236, 1.456, -0.364); force (3.875, 5.511, 3.134)
H26: at (-2.201, -0.175, -2.533); force (-1.191, -0.631, 0.381)
H27: at (-2.175, -0.544, -4.867); force (2.936, 1.016, -0.765)
H28: at (-0.740, 0.259, -6.939); force (-9.867, -0.816, -6.785)
H29: at (0.571, 0.994, -6.777); force (-0.338, -0.955, -0.207)
H30: at (1.726, 1.529, -4.775); force (4.050, 1.941, -2.388)
H31: at (1.592, 1.516, -2.276); force (0.207, 0.711, 0.147)
H32: at (-0.866, 1.488, 2.042); force (0.810, -3.097, 1.259)
H33: at (-0.184, 1.112, 4.363); force (0.409, -1.238, -0.440)

CO/C=C\B(O)O:

Energy above the relaxed shape: 2.307 eV

C1: at (-0.230, 0.316, 2.394); force (5.750, 0.906, 2.433)
O2: at (0.183, 0.149, 1.096); force (-2.529, -0.539, -2.981)
C3: at (-1.026, 0.155, 0.109); force (3.822, 0.529, 4.843)
C4: at (-0.764, -0.119, -1.113); force (-0.762, 0.679, -3.112)
B5: at (0.663, -0.430, -1.814); force (-7.948, 0.940, -1.622)
O6: at (1.662, -0.437, -1.117); force (7.546, -0.576, 3.117)
O7: at (0.544, -0.526, -3.128); force (2.228, -1.256, -3.518)
H8: at (-0.515, 1.340, 2.667); force (-0.264, -0.278, -0.235)
H9: at (0.917, 0.123, 2.986); force (-3.350, 0.736, -1.112)
H10: at (-0.822, -0.431, 2.805); force (-1.523, -1.300, 0.392)
H11: at (-1.817, 0.532, 0.705); force (-1.085, 0.191, -0.268)
H12: at (-1.630, 0.275, -1.679); force (0.409, -1.002, -0.403)
H13: at (1.568, -0.266, -0.193); force (-0.354, 0.139, 0.989)
H14: at (1.373, -0.805, -3.649); force (-1.939, 0.832, 1.475)

C=C[C@H](OC)S/C=C/[N+](=O)[O-]:

Energy above the relaxed shape: 6.732 eV

C1: at (-1.564, -1.935, 1.044); force (15.299, 2.883, -9.108)
C2: at (-1.488, -1.467, -0.281); force (6.777, -0.635, 7.093)
C3: at (-0.072, -1.015, -0.865); force (-3.153, -5.878, -2.526)
O4: at (0.954, -1.633, -0.017); force (0.745, 2.973, -3.601)
C5: at (2.287, -1.544, -0.858); force (-4.880, 0.414, -0.489)
S6: at (-0.211, 0.687, -1.662); force (0.465, -0.741, 3.361)
C7: at (-0.362, 1.373, 0.014); force (1.082, 0.964, -0.823)
C8: at (-0.324, 2.720, 0.268); force (0.935, -4.643, -14.896)
N9: at (-0.264, 3.278, 1.344); force (-3.692, 6.248, 12.534)
O10: at (-0.391, 2.556, 2.454); force (1.291, 1.967, -2.737)
O11: at (-0.572, 4.566, 1.340); force (1.757, -2.808, 0.316)
H12: at (-2.342, -2.011, 1.425); force (-12.352, -1.887, 6.476)
H13: at (-0.504, -2.025, 1.493); force (-2.386, -0.057, -0.029)
H14: at (-2.328, -1.364, -0.720); force (-5.323, 1.189, -3.867)
H15: at (-0.192, -1.819, -1.821); force (1.037, 2.419, 1.597)
H16: at (2.873, -1.767, -0.095); force (3.416, -1.300, 2.540)
H17: at (2.411, -0.572, -1.229); force (0.137, 1.669, 0.067)
H18: at (2.242, -2.136, -1.747); force (-0.095, -1.151, 0.044)
H19: at (-0.210, 0.644, 0.797); force (-0.475, -0.006, 0.151)
H20: at (-0.203, 3.398, -0.846); force (-0.582, -1.619, 3.898)

Clc1ccc([C@H]2CC[C@H]2c2ccncc2)cc1:

Energy above the relaxed shape: 0.297 eV

Cl1: at (2.572, 0.698, 4.207); force (-0.003, -0.004, -0.003)
C2: at (1.377, 0.214, 3.052); force (-0.001, -0.028, -0.007)
C3: at (0.209, 0.949, 2.926); force (0.013, 0.034, 0.018)
C4: at (-0.745, 0.558, 1.992); force (-0.025, -0.015, -0.022)
C5: at (-0.550, -0.560, 1.182); force (0.015, -0.005, 0.019)
C6: at (-1.511, -0.983, 0.109); force (-0.011, -0.010, -0.008)
C7: at (-2.864, -0.238, 0.058); force (0.002, 0.012, 0.011)
C8: at (-2.261, 0.735, -0.976); force (0.006, 0.020, -0.004)
C9: at (-1.203, -0.340, -1.301); force (0.028, -0.038, -0.027)
C10: at (0.204, 0.014, -1.658); force (0.270, 0.049, -0.079)
C11: at (0.860, 1.128, -1.139); force (-0.080, -0.014, 0.024)
C12: at (2.188, 1.353, -1.475); force (-0.026, -0.432, -0.282)
N13: at (2.902, 0.561, -2.279); force (0.213, -1.205, -0.911)
C14: at (2.315, -0.554, -2.830); force (-3.868, 4.221, 4.342)
C15: at (0.944, -0.812, -2.501); force (1.541, -0.417, -0.851)
C16: at (0.635, -1.285, 1.340); force (-0.006, 0.005, -0.001)
C17: at (1.598, -0.910, 2.265); force (0.026, 0.010, 0.017)
H18: at (0.048, 1.816, 3.551); force (0.002, -0.014, -0.011)
H19: at (-1.650, 1.143, 1.905); force (0.000, 0.003, 0.006)
H20: at (-1.566, -2.071, 0.090); force (0.005, 0.007, 0.003)
H21: at (-3.625, -0.870, -0.396); force (-0.002, 0.000, 0.001)
H22: at (-3.257, 0.169, 0.987); force (0.002, -0.006, -0.011)
H23: at (-1.813, 1.601, -0.491); force (-0.006, -0.010, 0.000)
H24: at (-2.890, 1.075, -1.795); force (-0.001, -0.004, -0.006)
H25: at (-1.603, -1.016, -2.058); force (0.007, 0.004, 0.005)
H26: at (0.359, 1.813, -0.471); force (-0.005, 0.000, -0.001)
H27: at (2.709, 2.213, -1.073); force (0.026, -0.025, -0.030)
H28: at (2.851, -1.139, -3.433); force (2.079, -2.105, -2.225)
H29: at (0.492, -1.691, -2.942); force (-0.183, -0.041, 0.040)
H30: at (0.811, -2.154, 0.719); force (0.000, -0.002, 0.000)
H31: at (2.512, -1.474, 2.378); force (-0.015, 0.008, -0.009)

CC/C=C(/OC)C1CC1:

Energy above the relaxed shape: 0.376 eV

C1: at (0.514, 1.230, -2.506); force (-1.735, -0.006, 1.255)
C2: at (-0.447, 1.348, -1.270); force (0.036, -0.299, -0.618)
C3: at (-0.823, 0.000, -0.704); force (0.789, -0.047, 1.210)
C4: at (-0.512, -0.428, 0.569); force (-0.732, 0.618, -2.615)
O5: at (-0.878, -1.630, 1.044); force (-0.059, -0.240, 0.864)
C6: at (-1.645, -2.433, 0.218); force (-0.087, -1.500, -0.248)
C7: at (0.219, 0.327, 1.575); force (-1.850, 2.522, 0.927)
C8: at (1.405, -0.217, 2.187); force (1.714, -2.545, 2.600)
C9: at (1.571, 0.904, 1.279); force (0.662, 0.606, -1.265)
H10: at (1.430, 0.810, -2.200); force (1.120, -0.581, 0.332)
H11: at (0.698, 2.192, -2.914); force (0.120, 0.825, -0.479)
H12: at (0.060, 0.592, -3.242); force (-0.104, -0.231, -0.433)
H13: at (0.024, 1.978, -0.515); force (-0.199, -0.007, -0.022)
H14: at (-1.393, 1.817, -1.598); force (0.494, 0.087, 0.120)
H15: at (-1.340, -0.649, -1.408); force (0.035, 0.008, 0.315)
H16: at (-1.880, -3.337, 0.791); force (0.088, 0.261, -0.089)
H17: at (-1.081, -2.744, -0.666); force (-0.011, 0.092, -0.052)
H18: at (-2.577, -1.993, -0.104); force (-0.236, 0.459, -0.014)
H19: at (-0.406, 0.983, 2.269); force (0.692, -1.015, -1.096)
H20: at (1.572, -0.082, 3.290); force (-0.239, -0.039, -1.318)
H21: at (1.720, -1.216, 1.851); force (-0.134, 0.558, 0.132)
H22: at (2.019, 0.721, 0.300); force (-0.287, -0.033, 0.341)
H23: at (1.845, 1.844, 1.702); force (-0.080, 0.508, 0.153)